Electron affinities of radicals, calculated (gas phase, 298.15 K, ±3 kJ/mol)

{"radical": "CC(C)(C)C1CCCC[N]1", "anion": "CC(C)(C)C1CCCC[N-]1", "electron_affinity_kj_per_mol": 90}
{"radical": "[S]c1ccc2cc(CCCc3nccc4ccccc34)ccc2c1", "anion": "[S-]c1ccc2cc(CCCc3nccc4ccccc34)ccc2c1", "electron_affinity_kj_per_mol": 247}